# Deprotonation enthalpies (calculated, gas phase, 298.15 K, ±2 kJ/mol)

## N#CC1CCC(Br)C1

| ion formed | atom | deprotonation enthalpy (kJ/mol) |
| --- | --- | --- |
| N#C[C-]1CCC(Br)C1 | C | 1534.4 |

## N#CC1CCC(C(N)=O)C1

| ion formed | atom | deprotonation enthalpy (kJ/mol) |
| --- | --- | --- |
| N#CC1CCC(C([NH-])=O)C1 | N | 1464.7 |
| N#C[C-]1CCC(C(N)=O)C1 | C | 1527.3 |
| N#CC1CC[C-](C(N)=O)C1 | C | 1534.7 |